# Proton affinities (calculated, isolated molecules, 298.15 K, ±0.02 eV)

## COCCOP(=O)(OC)OC

{"ion_formed": "COCCOP(=[OH+])(OC)OC", "atom": "O", "proton_affinity_ev": 9.717}
{"ion_formed": "COCC[OH+]P(=O)(OC)OC", "atom": "O", "proton_affinity_ev": 8.443}

## CCC(N)CCc1ccccc1

{"ion_formed": "CCC([NH3+])CCc1ccccc1", "atom": "N", "proton_affinity_ev": 10.009}

## CCc1ccncc1C(C)(C)C

{"ion_formed": "CCc1cc[nH+]cc1C(C)(C)C", "atom": "N", "proton_affinity_ev": 10.088}